**Reaction thermochemistry (computed, isolated molecules, 298.15 K, from a machine-learned potential, ±0.7 kcal/mol)**

| reaction | type | heat of reaction (kcal/mol) | ΔG (kcal/mol) |
| --- | --- | --- | --- |
| O=[N+]([O-])NCCC(F)(F)F + methane, C = CCCN[N+](=O)[O-] + fluoroform, FC(F)F | exchange of groups with methane | 8.5 | 6.3 |
| O=[N+]([O-])NCCC(F)(F)F + methane, C = CCC(F)(F)F + CN[N+](=O)[O-] | exchange of groups with methane | 2.5 | -0.1 |
| O=[N+]([O-])NCCC(F)(F)F + chlorine, ClCl = O=[N+]([O-])NCC(Cl)C(F)(F)F + hydrogen chloride, Cl | chlorination of a saturated carbon | -24.6 | -24.0 |
| O=[N+]([O-])NCCC(F)(F)F + chlorine, ClCl = O=[N+]([O-])NC(Cl)CC(F)(F)F + hydrogen chloride, Cl | chlorination of a saturated carbon | -26.7 | -26.4 |
| CC(=O)c1ccc(N)[nH]1 + chlorine, ClCl = CC(=O)c1[nH]c(N)cc1Cl + hydrogen chloride, Cl | chlorination of the aromatic ring | -27.1 | -26.0 |
| CC(=O)c1ccc(N)[nH]1 + hydrogen, [H][H] = CC(O)c1ccc(N)[nH]1 | hydrogenation of the C=O bond | -6.5 | 2.3 |
| CC(=O)c1ccc(N)[nH]1 + chlorine, ClCl = CC(=O)c1cc(Cl)c(N)[nH]1 + hydrogen chloride, Cl | chlorination of the aromatic ring | -28.1 | -27.6 |
| CC(=O)c1ccc(N)[nH]1 + nitric acid, O[N+](=O)[O-] = CC(=O)c1cc([N+](=O)[O-])c(N)[nH]1 + water, O | nitration of the aromatic ring with nitric acid | -35.4 | -33.4 |
| CC(=O)c1ccc(N)[nH]1 + methane, C = acetaldehyde, CC=O + Cc1ccc(N)[nH]1 | exchange of groups with methane | 16.7 | 14.1 |
| CC(=O)c1ccc(N)[nH]1 + chlorine, ClCl = Nc1ccc(C(=O)CCl)[nH]1 + hydrogen chloride, Cl | chlorination of a saturated carbon | -24.4 | -23.5 |
| CC(=O)c1ccc(N)[nH]1 + methanol, CO = COC(C)(O)c1ccc(N)[nH]1 | addition of methanol to the carbonyl group | -1.5 | 11.6 |
| CC(=O)c1ccc(N)[nH]1 + water, O = CC(O)(O)c1ccc(N)[nH]1 | hydration of the carbonyl group | 2.6 | 14.1 |
| CC(C)(C)c1cccc(OCc2ccccc2)c1 + nitric acid, O[N+](=O)[O-] = CC(C)(C)c1cccc(OCc2ccccc2)c1[N+](=O)[O-] + water, O | nitration of the aromatic ring with nitric acid | -22.1 | -20.4 |
| CC(C)(C)c1cccc(OCc2ccccc2)c1 + chlorine, ClCl = CC(C)(C)c1cccc(OCc2cccc(Cl)c2)c1 + hydrogen chloride, Cl | chlorination of the aromatic ring | -29.5 | -28.7 |
| CC(C)(C)c1cccc(OCc2ccccc2)c1 + chlorine, ClCl = CC(C)(C)c1cccc(OCc2ccc(Cl)cc2)c1 + hydrogen chloride, Cl | chlorination of the aromatic ring | -29.4 | -28.6 |
| CC(C)(C)c1cccc(OCc2ccccc2)c1 + chlorine, ClCl = CC(C)(C)c1cccc(OC(Cl)c2ccccc2)c1 + hydrogen chloride, Cl | chlorination of a saturated carbon | -30.6 | -30.3 |
| CC(C)(C)c1cccc(OCc2ccccc2)c1 + methane, C = COc1cccc(C(C)(C)C)c1 + toluene, Cc1ccccc1 | exchange of groups with methane | 5.2 | 1.4 |
| CC(C)(C)c1cccc(OCc2ccccc2)c1 + nitric acid, O[N+](=O)[O-] = CC(C)(C)c1cc(OCc2ccccc2)cc([N+](=O)[O-])c1 + water, O | nitration of the aromatic ring with nitric acid | -31.4 | -29.8 |
| CC(C)(C)c1cccc(OCc2ccccc2)c1 + chlorine, ClCl = CC(C)(CCl)c1cccc(OCc2ccccc2)c1 + hydrogen chloride, Cl | chlorination of a saturated carbon | -28.1 | -27.3 |
| CC(C)(C)c1cccc(OCc2ccccc2)c1 + methane, C = ethane, CC + CC(C)c1cccc(OCc2ccccc2)c1 | exchange of groups with methane | 4.4 | 2.7 |
| CC(=O)Nc1cccnc1Cl + water, O = acetic acid, CC(=O)O + Nc1cccnc1Cl | hydrolysis of the C(=O)-N bond | 1.5 | 0.3 |
| CC(=O)Nc1cccnc1Cl + chlorine, ClCl = CC(=O)Nc1cc(Cl)cnc1Cl + hydrogen chloride, Cl | chlorination of the aromatic ring | -27.8 | -27.3 |
| CC(=O)Nc1cccnc1Cl + chlorine, ClCl = CC(=O)Nc1ccc(Cl)nc1Cl + hydrogen chloride, Cl | chlorination of the aromatic ring | -29.5 | -29.0 |
| CC(=O)Nc1cccnc1Cl + methane, C = ethane, CC + O=CNc1cccnc1Cl | exchange of groups with methane | 9.1 | 9.0 |
| CC(=O)Nc1cccnc1Cl + nitric acid, O[N+](=O)[O-] = CC(=O)Nc1cc([N+](=O)[O-])cnc1Cl + water, O | nitration of the aromatic ring with nitric acid | -26.7 | -25.4 |
| CC(=O)Nc1cccnc1Cl + nitric acid, O[N+](=O)[O-] = CC(=O)Nc1ccc([N+](=O)[O-])nc1Cl + water, O | nitration of the aromatic ring with nitric acid | -27.7 | -26.3 |
| CC(=O)Nc1cccnc1Cl + chlorine, ClCl = O=C(CCl)Nc1cccnc1Cl + hydrogen chloride, Cl | chlorination of a saturated carbon | -26.1 | -24.9 |